Calculated conformers (isolated molecules, atoms numbered as in the SMILES, hydrogens last, ±0.004 eV)

**O=C(O)c1cccc(Cc2ccccc2)c1**

conformer,shape,ΔE (eV)
1,O1-C2-O3-H17 0°; O1-C2-C4-C5 -179°; C7-C8-C9-C10 53°; C8-C9-C10-C11 64°,0.000
2,O1-C2-O3-H17 0°; O1-C2-C4-C5 178°; C7-C8-C9-C10 -65°; C8-C9-C10-C11 115°,0.001
3,O1-C2-O3-H17 0°; O1-C2-C4-C5 1°; C7-C8-C9-C10 64°; C8-C9-C10-C11 64°,0.006
4,O1-C2-O3-H17 0°; O1-C2-C4-C5 179°; C7-C8-C9-C10 118°; C8-C9-C10-C11 -66°,0.012
5,O1-C2-O3-H17 0°; O1-C2-C4-C5 -180°; C7-C8-C9-C10 -100°; C8-C9-C10-C11 78°,0.015

**O=C(O)c1cccc(OC(F)(F)F)c1**

conformer,shape,ΔE (eV)
1,O1-C2-O3-H15 0°; O1-C2-C4-C5 -179°; C7-C8-O9-C10 179°; C8-O9-C10-F11 61°,0.000
2,O1-C2-O3-H15 0°; O1-C2-C4-C5 0°; C7-C8-O9-C10 -180°; C8-O9-C10-F11 180°,0.001
3,O1-C2-O3-H15 0°; O1-C2-C4-C5 -1°; C7-C8-O9-C10 0°; C8-O9-C10-F11 -180°,0.004
4,O1-C2-O3-H15 0°; O1-C2-C4-C5 180°; C7-C8-O9-C10 -1°; C8-O9-C10-F11 61°,0.006
5,O1-C2-O3-H15 172°; O1-C2-C4-C5 159°; C7-C8-O9-C10 0°; C8-O9-C10-F11 -180°,0.277

**O=C(O)c1cccc([N+](=O)[O-])c1**

conformer,shape,ΔE (eV)
1,O1-C2-O3-H13 0°; O1-C2-C4-C5 0°; C7-C8-N9-O10 1°,0.000
2,O1-C2-O3-H13 0°; O1-C2-C4-C5 -179°; C7-C8-N9-O10 -1°,0.013
3,O1-C2-O3-H13 173°; O1-C2-C4-C5 -17°; C7-C8-N9-O10 0°,0.279
4,O1-C2-O3-H13 -172°; O1-C2-C4-C5 -157°; C7-C8-N9-O10 3°,0.314

**O=C(O)c1cccc([SiH3])c1**

conformer,shape,ΔE (eV)
1,O1-C2-O3-H11 0°; O1-C2-C4-C5 0°,0.000
2,O1-C2-O3-H11 0°; O1-C2-C4-C5 -180°,0.002
3,O1-C2-O3-H11 -173°; O1-C2-C4-C5 21°,0.261
4,O1-C2-O3-H11 172°; O1-C2-C4-C5 159°,0.269

**O=Cc1cccc(CO)c1**

conformer,shape,ΔE (eV)
1,O1-C2-C3-C4 -179°; C6-C7-C8-O9 46°; C7-C8-O9-H17 61°,0.000
2,O1-C2-C3-C4 -179°; C6-C7-C8-O9 7°; C7-C8-O9-H17 179°,0.025
3,O1-C2-C3-C4 0°; C6-C7-C8-O9 162°; C7-C8-O9-H17 174°,0.031

**O=Cc1cccc(S)c1**

conformer,shape,ΔE (eV)
1,O1-C2-C3-C4 180°; C6-C7-S8-H14 -180°,0.000
2,O1-C2-C3-C4 1°; C6-C7-S8-H14 1°,0.015